# Bond dissociation enthalpies of CN(C)C1(C)OCCO1 (computed, gas phase, 298.15 K, from a machine-learned potential, ±0.5 kcal/mol)

bond,radicals formed,bond dissociation enthalpy (kcal/mol)
C-H,[CH2]C1(N(C)C)OCCO1 + hydrogen atom ([H]),104.1
C-H,CN(C)C1(C)O[CH]CO1 + hydrogen atom ([H]),96.0
C-H,[CH2]N(C)C1(C)OCCO1 + hydrogen atom ([H]),92.5
C-C,CN(C)[C]1OCCO1 + methyl radical ([CH3]),88.0
C-N,C[N]C + C[C]1OCCO1,81.5
C-N,methyl radical ([CH3]) + C[N]C1(C)OCCO1,81.1